## Calculated bond lengths and angles (isolated molecules, atoms numbered as in the SMILES, hydrogens last)

### CN(C)CC(=O)Nc1cccc(C(F)(F)F)c1

| bond | length (Å) |
| --- | --- |
| C1-N2 | 1.455 |
| N2-C3 | 1.458 |
| N2-C4 | 1.453 |
| C4-C5 | 1.523 |
| C5=O6 | 1.216 |
| C5-N7 | 1.362 |
| N7-C8 | 1.399 |
| C8:C9 | 1.397 |
| C9:C10 | 1.390 |
| C10:C11 | 1.388 |
| C11:C12 | 1.390 |
| C12-C13 | 1.500 |
| C13-F14 | 1.336 |
| C13-F15 | 1.339 |
| C13-F16 | 1.342 |
| C12:C17 | 1.387 |
| C17:C8 | 1.396 |
| C1-H18 | 1.088 |
| C1-H19 | 1.088 |
| C1-H20 | 1.099 |
| C3-H21 | 1.089 |
| C3-H22 | 1.099 |
| C3-H23 | 1.088 |
| C4-H24 | 1.091 |
| C4-H25 | 1.097 |
| N7-H26 | 1.012 |
| C9-H27 | 1.077 |
| C10-H28 | 1.080 |
| C11-H29 | 1.079 |
| C17-H30 | 1.082 |

| angle | value (degrees) |
| --- | --- |
| C1-N2-C3 | 110.2 |
| C1-N2-C4 | 111.0 |
| C3-N2-C4 | 110.3 |
| N2-C4-C5 | 113.3 |
| C4-C5-O6 | 121.4 |
| C4-C5-N7 | 112.8 |
| O6-C5-N7 | 125.8 |
| C5-N7-C8 | 128.7 |
| N7-C8-C9 | 123.3 |
| N7-C8-C17 | 117.1 |
| C9-C8-C17 | 119.7 |
| C8-C9-C10 | 119.3 |
| C9-C10-C11 | 121.4 |
| C10-C11-C12 | 118.7 |

### CN(C)CC(=O)Nc1cccc(CN)c1

| bond | length (Å) |
| --- | --- |
| C1-N2 | 1.454 |
| N2-C3 | 1.456 |
| N2-C4 | 1.453 |
| C4-C5 | 1.524 |
| C5=O6 | 1.217 |
| C5-N7 | 1.358 |
| N7-C8 | 1.403 |
| C8:C9 | 1.396 |
| C9:C10 | 1.390 |
| C10:C11 | 1.389 |
| C11:C12 | 1.393 |
| C12-C13 | 1.507 |
| C13-N14 | 1.462 |
| C12:C15 | 1.389 |
| C15:C8 | 1.396 |
| C1-H16 | 1.099 |
| C1-H17 | 1.088 |
| C1-H18 | 1.089 |
| C3-H19 | 1.088 |
| C3-H20 | 1.089 |
| C3-H21 | 1.099 |
| C4-H22 | 1.091 |
| C4-H23 | 1.097 |
| N7-H24 | 1.011 |
| C9-H25 | 1.077 |
| C10-H26 | 1.081 |
| C11-H27 | 1.082 |
| C13-H28 | 1.095 |
| C13-H29 | 1.092 |
| N14-H30 | 1.011 |
| N14-H31 | 1.012 |
| C15-H32 | 1.083 |

| angle | value (degrees) |
| --- | --- |
| C1-N2-C3 | 110.3 |
| C1-N2-C4 | 111.2 |
| C3-N2-C4 | 110.4 |
| N2-C4-C5 | 113.6 |
| C4-C5-O6 | 121.0 |
| C4-C5-N7 | 112.9 |
| O6-C5-N7 | 126.1 |
| C5-N7-C8 | 129.0 |
| N7-C8-C9 | 123.1 |
| N7-C8-C15 | 116.8 |
| C9-C8-C15 | 120.1 |
| C8-C9-C10 | 118.7 |
| C9-C10-C11 | 121.3 |
| C10-C11-C12 | 120.0 |

### CN(C)CC(=O)Nc1cccc(CO)c1

| bond | length (Å) |
| --- | --- |
| C1-N2 | 1.455 |
| N2-C3 | 1.457 |
| N2-C4 | 1.453 |
| C4-C5 | 1.524 |
| C5=O6 | 1.217 |
| C5-N7 | 1.360 |
| N7-C8 | 1.402 |
| C8:C9 | 1.398 |
| C9:C10 | 1.389 |
| C10:C11 | 1.391 |
| C11:C12 | 1.392 |
| C12-C13 | 1.505 |
| C13-O14 | 1.421 |
| C12:C15 | 1.391 |
| C15:C8 | 1.394 |
| C1-H16 | 1.088 |
| C1-H17 | 1.088 |
| C1-H18 | 1.099 |
| C3-H19 | 1.088 |
| C3-H20 | 1.099 |
| C3-H21 | 1.089 |
| C4-H22 | 1.097 |
| C4-H23 | 1.091 |
| N7-H24 | 1.011 |
| C9-H25 | 1.077 |
| C10-H26 | 1.081 |
| C11-H27 | 1.082 |
| C13-H28 | 1.089 |
| C13-H29 | 1.093 |
| O14-H30 | 0.960 |
| C15-H31 | 1.084 |

| angle | value (degrees) |
| --- | --- |
| C1-N2-C3 | 110.2 |
| C1-N2-C4 | 111.0 |
| C3-N2-C4 | 110.3 |
| N2-C4-C5 | 113.5 |
| C4-C5-O6 | 121.1 |
| C4-C5-N7 | 112.9 |
| O6-C5-N7 | 126.0 |
| C5-N7-C8 | 128.9 |
| N7-C8-C9 | 123.1 |
| N7-C8-C15 | 117.1 |
| C9-C8-C15 | 119.9 |
| C8-C9-C10 | 118.9 |
| C9-C10-C11 | 121.2 |
| C10-C11-C12 | 119.8 |

### CN(C)CC(=O)Nc1cccc(N(C)C)c1

| bond | length (Å) |
| --- | --- |
| C1-N2 | 1.457 |
| N2-C3 | 1.454 |
| N2-C4 | 1.453 |
| C4-C5 | 1.525 |
| C5=O6 | 1.218 |
| C5-N7 | 1.357 |
| N7-C8 | 1.404 |
| C8:C9 | 1.396 |
| C9:C10 | 1.385 |
| C10:C11 | 1.389 |
| C11:C12 | 1.404 |
| C12-N13 | 1.387 |
| N13-C14 | 1.447 |
| N13-C15 | 1.449 |
| C12:C16 | 1.405 |
| C16:C8 | 1.390 |
| C1-H17 | 1.089 |
| C1-H18 | 1.088 |
| C1-H19 | 1.099 |
| C3-H20 | 1.099 |
| C3-H21 | 1.088 |
| C3-H22 | 1.089 |
| C4-H23 | 1.092 |
| C4-H24 | 1.097 |
| N7-H25 | 1.011 |
| C9-H26 | 1.082 |
| C10-H27 | 1.081 |
| C11-H28 | 1.078 |
| C14-H29 | 1.086 |
| C14-H30 | 1.097 |
| C14-H31 | 1.089 |
| C15-H32 | 1.088 |
| C15-H33 | 1.096 |
| C15-H34 | 1.087 |
| C16-H35 | 1.074 |

| angle | value (degrees) |
| --- | --- |
| C1-N2-C3 | 110.2 |
| C1-N2-C4 | 110.3 |
| C3-N2-C4 | 111.1 |
| N2-C4-C5 | 113.5 |
| C4-C5-O6 | 120.8 |
| C4-C5-N7 | 112.9 |
| O6-C5-N7 | 126.2 |
| C5-N7-C8 | 129.3 |
| N7-C8-C9 | 117.0 |
| N7-C8-C16 | 122.1 |
| C9-C8-C16 | 120.9 |
| C8-C9-C10 | 118.7 |
| C9-C10-C11 | 121.4 |
| C10-C11-C12 | 120.0 |

### CN(C)CC(=O)Nc1cccc(O)c1

| bond | length (Å) |
| --- | --- |
| C1-N2 | 1.454 |
| N2-C3 | 1.457 |
| N2-C4 | 1.453 |
| C4-C5 | 1.524 |
| C5=O6 | 1.218 |
| C5-N7 | 1.359 |
| N7-C8 | 1.402 |
| C8:C9 | 1.396 |
| C9:C10 | 1.387 |
| C10:C11 | 1.389 |
| C11:C12 | 1.389 |
| C12-O13 | 1.363 |
| C12:C14 | 1.391 |
| C14:C8 | 1.394 |
| C1-H15 | 1.088 |
| C1-H16 | 1.088 |
| C1-H17 | 1.099 |
| C3-H18 | 1.088 |
| C3-H19 | 1.089 |
| C3-H20 | 1.099 |
| C4-H21 | 1.092 |
| C4-H22 | 1.097 |
| N7-H23 | 1.011 |
| C9-H24 | 1.082 |
| C10-H25 | 1.081 |
| C11-H26 | 1.079 |
| O13-H27 | 0.960 |
| C14-H28 | 1.079 |

| angle | value (degrees) |
| --- | --- |
| C1-N2-C3 | 110.2 |
| C1-N2-C4 | 111.1 |
| C3-N2-C4 | 110.2 |
| N2-C4-C5 | 113.3 |
| C4-C5-O6 | 121.1 |
| C4-C5-N7 | 112.9 |
| O6-C5-N7 | 125.9 |
| C5-N7-C8 | 128.9 |
| N7-C8-C9 | 117.4 |
| N7-C8-C14 | 122.4 |
| C9-C8-C14 | 120.2 |
| C8-C9-C10 | 119.6 |
| C9-C10-C11 | 121.0 |
| C10-C11-C12 | 118.7 |

### CN(C)c1cccc(NC(=O)CBr)c1

| bond | length (Å) |
| --- | --- |
| C1-N2 | 1.450 |
| N2-C3 | 1.448 |
| N2-C4 | 1.386 |
| C4:C5 | 1.404 |
| C5:C6 | 1.388 |
| C6:C7 | 1.385 |
| C7:C8 | 1.395 |
| C8-N9 | 1.410 |
| N9-C10 | 1.350 |
| C10=O11 | 1.219 |
| C10-C12 | 1.522 |
| C12-Br13 | 1.944 |
| C8:C14 | 1.389 |
| C14:C4 | 1.406 |
| C1-H15 | 1.088 |
| C1-H16 | 1.086 |
| C1-H17 | 1.096 |
| C3-H18 | 1.088 |
| C3-H19 | 1.086 |
| C3-H20 | 1.097 |
| C5-H21 | 1.078 |
| C6-H22 | 1.081 |
| C7-H23 | 1.082 |
| N9-H24 | 1.008 |
| C12-H25 | 1.085 |
| C12-H26 | 1.084 |
| C14-H27 | 1.074 |

| angle | value (degrees) |
| --- | --- |
| C1-N2-C3 | 115.8 |
| C1-N2-C4 | 117.8 |
| C3-N2-C4 | 117.6 |
| N2-C4-C5 | 121.3 |
| N2-C4-C14 | 120.1 |
| C5-C4-C14 | 118.7 |
| C4-C5-C6 | 120.1 |
| C5-C6-C7 | 121.4 |
| C6-C7-C8 | 118.6 |
| C7-C8-N9 | 116.6 |
| C7-C8-C14 | 121.1 |
| N9-C8-C14 | 122.3 |
| C8-N9-C10 | 128.6 |
| N9-C10-O11 | 126.4 |